Conformers, calculated (isolated molecules, atoms numbered as in the SMILES, hydrogens last, ±0.1 kcal/mol):

CC/C(O)=C/C(=O)CN

| conformer | shape | ΔE (kcal/mol) |
| --- | --- | --- |
| 1 | C1-C2-C3-O4 65°; C2-C3-O4-H15 -179°; C3-C5-C6-O7 1°; C5-C6-C8-N9 -179°; C6-C8-N9-H19 -56°; hydrogen bond O4-H···O7 1.66 Å | 0.00 |
| 2 | C1-C2-C3-O4 179°; C2-C3-O4-H15 180°; C3-C5-C6-O7 0°; C5-C6-C8-N9 -180°; C6-C8-N9-H19 -57°; hydrogen bond O4-H···O7 1.66 Å | 0.08 |
| 3 | C1-C2-C3-O4 -63°; C2-C3-O4-H15 180°; C3-C5-C6-O7 0°; C5-C6-C8-N9 164°; C6-C8-N9-H19 149°; hydrogen bond O4-H···O7 1.67 Å | 0.87 |
| 4 | C1-C2-C3-O4 -179°; C2-C3-O4-H15 180°; C3-C5-C6-O7 1°; C5-C6-C8-N9 -165°; C6-C8-N9-H19 -29°; hydrogen bond O4-H···O7 1.67 Å | 0.96 |
| 5 | C1-C2-C3-O4 -63°; C2-C3-O4-H15 179°; C3-C5-C6-O7 0°; C5-C6-C8-N9 21°; C6-C8-N9-H19 76°; hydrogen bond O4-H···O7 1.63 Å | 1.43 |

CC/C(O)=C\C(=O)CN

| conformer | shape | ΔE (kcal/mol) |
| --- | --- | --- |
| 1 | C1-C2-C3-O4 -90°; C2-C3-O4-H15 177°; C3-C5-C6-O7 -7°; C5-C6-C8-N9 178°; C6-C8-N9-H19 53° | 0.00 |
| 2 | C1-C2-C3-O4 88°; C2-C3-O4-H15 3°; C3-C5-C6-O7 8°; C5-C6-C8-N9 -177°; C6-C8-N9-H19 63° | 0.91 |
| 3 | C1-C2-C3-O4 90°; C2-C3-O4-H15 4°; C3-C5-C6-O7 6°; C5-C6-C8-N9 -169°; C6-C8-N9-H19 -21°; hydrogen bond N9-H···O7 2.15 Å | 1.54 |
| 4 | C1-C2-C3-O4 90°; C2-C3-O4-H15 -177°; C3-C5-C6-O7 7°; C5-C6-C8-N9 29°; C6-C8-N9-H19 74° | 1.55 |
| 5 | C1-C2-C3-O4 -92°; C2-C3-O4-H15 177°; C3-C5-C6-O7 -5°; C5-C6-C8-N9 34°; C6-C8-N9-H19 -169° | 1.65 |

CC/C(O)=C/C(=O)CO

| conformer | shape | ΔE (kcal/mol) |
| --- | --- | --- |
| 1 | C1-C2-C3-O4 64°; C2-C3-O4-H15 -179°; C3-C5-C6-O7 0°; C5-C6-C8-O9 -180°; C6-C8-O9-H19 0°; hydrogen bond O4-H···O7 1.68 Å; hydrogen bond O9-H···O7 1.99 Å | 0.00 |
| 2 | C1-C2-C3-O4 -179°; C2-C3-O4-H15 180°; C3-C5-C6-O7 0°; C5-C6-C8-O9 -179°; C6-C8-O9-H19 0°; hydrogen bond O4-H···O7 1.68 Å; hydrogen bond O9-H···O7 2.00 Å | 0.07 |
| 3 | C1-C2-C3-O4 -180°; C2-C3-O4-H15 179°; C3-C5-C6-O7 1°; C5-C6-C8-O9 13°; C6-C8-O9-H19 73°; hydrogen bond O4-H···O7 1.64 Å | 3.23 |
| 4 | C1-C2-C3-O4 -66°; C2-C3-O4-H15 179°; C3-C5-C6-O7 -1°; C5-C6-C8-O9 -2°; C6-C8-O9-H19 179°; hydrogen bond O4-H···O7 1.64 Å | 3.32 |
| 5 | C1-C2-C3-O4 180°; C2-C3-O4-H15 -180°; C3-C5-C6-O7 0°; C5-C6-C8-O9 0°; C6-C8-O9-H19 178°; hydrogen bond O4-H···O7 1.64 Å | 3.38 |

19
CC/C(O)=C/C(=O)CO conformer 1, 0.00 kcal/mol
C 0.506 1.935 -2.335
C 1.246 1.438 -1.094
C 0.650 0.175 -0.570
O 0.757 -0.848 -1.405
C 0.032 0.068 0.639
C -0.537 -1.179 1.067
O -0.498 -2.211 0.380
C -1.219 -1.249 2.413
O -1.711 -2.530 2.673
H 0.986 2.829 -2.728
H -0.528 2.179 -2.095
H 0.507 1.174 -3.111
H 2.288 1.234 -1.344
H 1.229 2.190 -0.307
H 0.324 -1.619 -0.966
H -0.029 0.931 1.284
H -0.496 -0.948 3.178
H -2.029 -0.512 2.424
H -1.477 -3.057 1.897

19
CC/C(O)=C/C(=O)CO conformer 2, 0.07 kcal/mol
C 0.546 2.413 1.262
C -0.828 2.008 0.759
C -0.903 0.668 0.104
O -2.122 0.381 -0.335
C 0.143 -0.192 -0.045
C -0.035 -1.460 -0.697
O -1.122 -1.846 -1.151
C 1.159 -2.375 -0.840
O 0.823 -3.558 -1.503
H 0.909 1.724 2.023
H 0.503 3.406 1.705
H 1.272 2.440 0.451
H -1.206 2.733 0.035
H -1.553 2.002 1.576
H -2.072 -0.514 -0.748
H 1.118 0.076 0.325
H 1.548 -2.587 0.161
H 1.940 -1.834 -1.384
H -0.121 -3.486 -1.698

19
CC/C(O)=C/C(=O)CO conformer 3, 3.23 kcal/mol
C -2.582 0.281 -0.460
C -1.779 -0.844 -1.088
C -0.320 -0.850 -0.765
O 0.331 -1.847 -1.344
C 0.310 0.057 0.038
C 1.723 -0.052 0.273
O 2.428 -0.938 -0.233
C 2.415 0.961 1.166
O 1.551 1.769 1.936
H -2.222 1.256 -0.785
H -2.531 0.246 0.627
H -3.628 0.198 -0.748
H -2.172 -1.817 -0.785
H -1.860 -0.819 -2.176
H 1.283 -1.750 -1.075
H -0.239 0.866 0.486
H 2.975 1.632 0.516
H 3.137 0.418 1.778
H 1.180 1.232 2.638

19
CC/C(O)=C/C(=O)CO conformer 4, 3.32 kcal/mol
C -2.411 -0.939 -1.600
C -0.889 -1.059 -1.657
C -0.229 0.059 -0.921
O -0.424 1.249 -1.470
C 0.488 -0.107 0.228
C 1.056 1.033 0.887
O 0.939 2.191 0.458
C 1.840 0.856 2.167
O 1.865 -0.502 2.558
H -2.878 -1.744 -2.164
H -2.735 0.010 -2.021
H -2.761 -0.994 -0.571
H -0.560 -2.004 -1.230
H -0.555 -1.021 -2.695
H 0.043 1.900 -0.881
H 0.624 -1.090 0.645
H 2.845 1.245 1.980
H 1.367 1.491 2.920
H 2.376 -0.574 3.365